Bond strengths, calculated (isolated molecules, 298.15 K, from a machine-learned potential, ±2 kJ/mol):

**COC(=O)CSCSC**

bond	radicals formed	bond dissociation enthalpy (kJ/mol)
C-S	[CH2]SCC(=O)OC + C[S]	284.2
C-S	COC(=O)C[S] + [CH2]SC	289.5
C-S	[CH2]C(=O)OC + CSC[S]	292.9
C-S	COC(=O)CSC[S] + methyl radical, [CH3]	314.4
C-O	methyl radical, [CH3] + CSCSCC([O])=O	360.4
C-C	CO[C]=O + [CH2]SCSC	360.8
C-H	COC(=O)[CH]SCSC + hydrogen atom, [H]	366.1
C-H	COC(=O)CS[CH]SC + hydrogen atom, [H]	383.2
C-H	[CH2]SCSCC(=O)OC + hydrogen atom, [H]	397.0
C-H	[CH2]OC(=O)CSCSC + hydrogen atom, [H]	416.6
C-O	methoxy radical, C[O] + CSCSC[C]=O	416.7

**COCCSCOC(C)=O**

bond	radicals formed	bond dissociation enthalpy (kJ/mol)
C-S	COCC[S] + [CH2]OC(C)=O	302.3
C-S	[CH2]COC + CC(=O)OC[S]	309.0
C-C	[CH2]OC + [CH2]SCOC(C)=O	333.6
C-O	[CH2]SCCOC + CC([O])=O	336.0
C-O	methyl radical, [CH3] + CC(=O)OCSCC[O]	351.3
C-O	methoxy radical, C[O] + [CH2]CSCOC(C)=O	356.1
C-H	CO[CH]CSCOC(C)=O + hydrogen atom, [H]	386.7
C-C	COCCSCO[C]=O + methyl radical, [CH3]	388.7
C-H	COC[CH]SCOC(C)=O + hydrogen atom, [H]	393.7
C-H	COCCS[CH]OC(C)=O + hydrogen atom, [H]	394.6
C-O	COCCSC[O] + acetyl radical, C[C]=O	403.3
C-H	[CH2]OCCSCOC(C)=O + hydrogen atom, [H]	404.6
C-H	[CH2]C(=O)OCSCCOC + hydrogen atom, [H]	412.3

**COCCSCc1ccco1**

bond	radicals formed	bond dissociation enthalpy (kJ/mol)
C-S	COCC[S] + [CH2]c1ccco1	245.2
C-S	[CH2]COC + [S]Cc1ccco1	317.8
C-C	[CH2]OC + [CH2]SCc1ccco1	334.2
C-O	methyl radical, [CH3] + [O]CCSCc1ccco1	347.3
C-H	COCCS[CH]c1ccco1 + hydrogen atom, [H]	348.2
C-O	methoxy radical, C[O] + [CH2]CSCc1ccco1	355.2
C-H	CO[CH]CSCc1ccco1 + hydrogen atom, [H]	389.9
C-H	COC[CH]SCc1ccco1 + hydrogen atom, [H]	395.0
C-H	[CH2]OCCSCc1ccco1 + hydrogen atom, [H]	412.0
C-C	[CH2]SCCOC + [c]1ccco1	438.4
C-H	COCCSCc1c[c]co1 + hydrogen atom, [H]	498.2
C-H	COCCSCc1cc[c]o1 + hydrogen atom, [H]	501.6
C-H	COCCSCc1[c]cco1 + hydrogen atom, [H]	502.8

**COCSCC#N**

bond	radicals formed	bond dissociation enthalpy (kJ/mol)
C-S	COC[S] + [CH2]C#N	274.5
C-S	[CH2]OC + N#CC[S]	311.5
C-O	methoxy radical, C[O] + [CH2]SCC#N	339.4
C-O	methyl radical, [CH3] + N#CCSC[O]	356.6
C-H	COCS[CH]C#N + hydrogen atom, [H]	363.6
C-H	CO[CH]SCC#N + hydrogen atom, [H]	391.2
C-H	[CH2]OCSCC#N + hydrogen atom, [H]	407.6
C-C	[CH2]SCOC + [C]#N	468.5

**COCSCC(=O)O**

bond	radicals formed	bond dissociation enthalpy (kJ/mol)
C-S	COC[S] + [CH2]C(=O)O	287.3
C-S	[CH2]OC + O=C(O)C[S]	305.6
C-O	methoxy radical, C[O] + [CH2]SCC(=O)O	334.5
C-O	methyl radical, [CH3] + [O]CSCC(=O)O	349.7
C-C	[CH2]SCOC + O=[C]O	352.4
C-H	COCS[CH]C(=O)O + hydrogen atom, [H]	366.4
C-H	CO[CH]SCC(=O)O + hydrogen atom, [H]	388.1
C-H	[CH2]OCSCC(=O)O + hydrogen atom, [H]	406.2
O-H	COCSCC([O])=O + hydrogen atom, [H]	450.1
C-O	COCSC[C]=O + hydroxyl radical, [OH]	451.7

**COCSCC(F)(F)F**

bond	radicals formed	bond dissociation enthalpy (kJ/mol)
C-S	[CH2]OC + FC(F)(F)C[S]	305.9
C-S	COC[S] + [CH2]C(F)(F)F	315.7
C-O	methoxy radical, C[O] + [CH2]SCC(F)(F)F	339.1
C-O	methyl radical, [CH3] + [O]CSCC(F)(F)F	353.0
C-C	[CH2]SCOC + F[C](F)F	387.6
C-H	CO[CH]SCC(F)(F)F + hydrogen atom, [H]	393.4
C-H	COCS[CH]C(F)(F)F + hydrogen atom, [H]	399.2
C-H	[CH2]OCSCC(F)(F)F + hydrogen atom, [H]	407.4
C-F	COCSC[C](F)F + fluorine atom, [F]	531.6